Computed geometry and vibrations (gas phase, Å, at the energy minimum)

Cc1cc(Oc2ncsn2)cc(OC(F)(F)F)c1S, C10H7F3N2O2S2:

Vibrational wavenumbers, cm⁻¹: 10, 26, 42, 50, 65, 80, 112, 160, 206, 221, 224, 250, 264, 270, 296, 310, 335, 364, 446, 478, 504, 518, 527, 549, 579, 587, 639, 644, 672, 683, 720, 739, 748, 763, 860, 861, 872, 879, 890, 897, 924, 997, 1014, 1036, 1063, 1087, 1108, 1172, 1222, 1238, 1257, 1265, 1297, 1308, 1341, 1354, 1421, 1450, 1457, 1476, 1490, 1512, 1543, 1632, 1654, 2732, 3034, 3097, 3137, 3202, 3233, 3235
Zero-point energy: 433 kJ/mol
Entropy at 298.15 K (vibrations below 60 cm^-1 counted as 60): 563.8 J/(mol K)
Rotational constants (GHz): 0.556, 0.163, 0.136

26
Cc1cc(Oc2ncsn2)cc(OC(F)(F)F)c1S
C -3.119 -0.061 0.659
C -1.703 -0.141 0.172
C -0.789 0.856 0.486
C 0.523 0.764 0.050
O 1.434 1.783 0.301
C 1.780 2.008 1.576
N 2.622 3.062 1.783
C 2.860 3.115 3.065
S 2.051 1.895 3.939
N 1.365 1.272 2.577
C 0.954 -0.301 -0.716
C 0.030 -1.279 -1.049
O 0.450 -2.393 -1.784
C 0.685 -2.193 -3.100
F -0.334 -1.597 -3.711
F 1.767 -1.446 -3.317
F 0.881 -3.377 -3.651
C -1.290 -1.233 -0.611
S -2.475 -2.477 -0.986
H -3.275 0.842 1.243
H -3.362 -0.923 1.281
H -3.820 -0.058 -0.177
H -1.095 1.700 1.087
H 3.499 3.855 3.521
H 1.979 -0.367 -1.046
H -1.620 -3.305 -1.592

C[C@]1(C(F)F)CCC[C@H](OC(=O)c2nncs2)C1, C11H14F2N2O2S:

Vibrational wavenumbers, cm⁻¹: 30, 34, 45, 71, 91, 119, 135, 155, 197, 222, 232, 256, 263, 301, 334, 340, 377, 397, 446, 468, 482, 496, 511, 553, 627, 636, 666, 706, 735, 777, 784, 820, 841, 852, 869, 880, 910, 922, 950, 980, 1000, 1006, 1016, 1053, 1072, 1100, 1117, 1131, 1140, 1148, 1183, 1214, 1243, 1254, 1272, 1307, 1335, 1345, 1366, 1372, 1387, 1388, 1392, 1405, 1410, 1418, 1419, 1431, 1478, 1488, 1489, 1493, 1506, 1511, 1518, 1770, 3028, 3038, 3038, 3049, 3051, 3074, 3080, 3094, 3097, 3102, 3104, 3118, 3161, 3245
Zero-point energy: 658 kJ/mol
Entropy at 298.15 K (vibrations below 60 cm^-1 counted as 60): 545.0 J/(mol K)
Rotational constants (GHz): 0.842, 0.185, 0.170

32
C[C@]1(C(F)F)CCC[C@H](OC(=O)c2nncs2)C1
C 0.377 -1.886 -0.558
C -0.137 -1.690 0.870
C 0.169 -2.975 1.621
F -0.253 -2.914 2.916
F 1.510 -3.204 1.670
C -1.662 -1.499 0.882
C -2.078 -0.132 0.351
C -1.433 0.978 1.170
C 0.080 0.854 1.175
O 0.583 1.081 -0.172
C 0.706 2.344 -0.547
O 0.481 3.320 0.127
C 1.177 2.455 -1.953
N 1.363 1.453 -2.764
N 1.788 1.859 -3.995
C 1.904 3.157 -4.062
S 1.502 4.000 -2.630
C 0.554 -0.525 1.595
H -0.058 -2.788 -0.992
H 1.461 -1.992 -0.567
H 0.126 -1.044 -1.196
H -0.302 -3.846 1.162
H -2.025 -1.599 1.908
H -2.128 -2.293 0.295
H -3.164 -0.039 0.393
H -1.794 -0.029 -0.698
H -1.713 1.965 0.804
H -1.770 0.913 2.208
H 0.523 1.614 1.816
H 2.231 3.660 -4.957
H 0.351 -0.609 2.665
H 1.634 -0.591 1.465

C#Cc1ccnc(C#C)n1, C8H4N2:

Vibrational wavenumbers, cm⁻¹: 111, 118, 132, 178, 307, 354, 474, 479, 482, 516, 586, 660, 666, 666, 670, 694, 735, 808, 864, 929, 1000, 1008, 1113, 1203, 1255, 1306, 1389, 1459, 1585, 1608, 2177, 2182, 3186, 3227, 3461, 3464
Zero-point energy: 246 kJ/mol
Entropy at 298.15 K (vibrations below 60 cm^-1 counted as 60): 377.6 J/(mol K)
Rotational constants (GHz): 2.784, 0.968, 0.718

14
C#Cc1ccnc(C#C)n1
C -0.677 2.943 1.923
C -0.479 2.019 1.174
C -0.255 0.947 0.250
C -0.458 1.134 -1.116
C -0.221 0.042 -1.935
N 0.183 -1.137 -1.464
C 0.349 -1.206 -0.137
C 0.784 -2.469 0.393
C 1.147 -3.527 0.841
N 0.151 -0.226 0.750
H -0.846 3.745 2.597
H -0.785 2.084 -1.507
H -0.358 0.109 -3.006
H 1.465 -4.459 1.237

NC(=O)/C=[O+]/[O-], C2H3NO3:

Vibrational wavenumbers, cm⁻¹: 120, 200, 210, 220, 426, 496, 545, 593, 705, 860, 950, 1027, 1100, 1269, 1390, 1437, 1625, 1759, 3224, 3610, 3749
Zero-point energy: 153 kJ/mol
Entropy at 298.15 K (vibrations below 60 cm^-1 counted as 60): 328.4 J/(mol K)
Rotational constants (GHz): 10.193, 2.176, 1.793

9
NC(=O)/C=[O+]/[O-]
N -1.109 -0.811 0.477
C 0.004 -0.146 0.857
O 0.417 -0.072 1.998
C 0.761 0.535 -0.217
O 0.317 0.457 -1.411
O 0.993 1.066 -2.389
H -1.408 -0.838 -0.479
H -1.643 -1.280 1.185
H 1.667 1.090 -0.021

NC(=O)/C=[O+]\[O-], C2H3NO3:

Vibrational wavenumbers, cm⁻¹: 87, 306, 320, 371, 462, 499, 678, 691, 755, 860, 886, 956, 1145, 1310, 1385, 1458, 1581, 1755, 3228, 3462, 3691
Zero-point energy: 155 kJ/mol
Entropy at 298.15 K (vibrations below 60 cm^-1 counted as 60): 318.2 J/(mol K)
Rotational constants (GHz): 8.149, 2.826, 2.098

9
NC(=O)/C=[O+]\[O-]
N -0.046 1.253 -0.219
C 0.661 0.145 -0.477
O 1.677 0.065 -1.146
C 0.152 -1.123 0.119
O -0.870 -1.311 0.853
O -1.678 -0.284 1.199
H -0.873 1.161 0.359
H 0.272 2.123 -0.609
H 0.705 -2.030 -0.079

FC(F)OCc1cc[nH]n1, C5H6F2N2O:

Vibrational wavenumbers, cm⁻¹: 31, 53, 87, 165, 223, 323, 404, 524, 528, 538, 652, 684, 743, 770, 786, 878, 935, 950, 985, 1014, 1061, 1072, 1112, 1119, 1207, 1241, 1297, 1321, 1373, 1402, 1418, 1434, 1490, 1508, 1512, 1578, 3091, 3153, 3167, 3267, 3286, 3688
Zero-point energy: 311 kJ/mol
Entropy at 298.15 K (vibrations below 60 cm^-1 counted as 60): 393.7 J/(mol K)
Rotational constants (GHz): 3.779, 0.715, 0.635

16
FC(F)OCc1cc[nH]n1
F -1.459 2.550 -1.905
C -1.562 1.202 -1.783
F -2.282 1.005 -0.643
O -0.361 0.608 -1.724
C 0.471 1.002 -0.610
C 0.671 -0.141 0.321
C -0.272 -0.805 1.135
C 0.456 -1.770 1.788
N 1.732 -1.642 1.359
N 1.889 -0.658 0.462
H -2.116 0.807 -2.627
H 1.431 1.298 -1.022
H 0.021 1.853 -0.104
H -1.324 -0.607 1.217
H 0.174 -2.520 2.506
H 2.531 -2.183 1.631